Conformers (computed, gas phase, atoms numbered as in the SMILES, hydrogens last, ±0.1 kcal/mol)

**O=C(CBr)[C@H](O)CCO**

conformer: shape, energy above the lowest (kcal/mol)
1: O1-C2-C3-Br4 -102°; O1-C2-C5-O6 -2°; C2-C5-O6-H13 6°; C2-C5-C7-C8 57°; C5-C7-C8-O9 -69°; hydrogen bond O6-H···O1 1.98 Å, 0.00
2: O1-C2-C3-Br4 -134°; O1-C2-C5-O6 1°; C2-C5-O6-H13 -1°; C2-C5-C7-C8 174°; C5-C7-C8-O9 -74°; hydrogen bond O6-H···O1 1.98 Å; hydrogen bond O9-H···O6 2.00 Å, 0.82
3: O1-C2-C3-Br4 -14°; O1-C2-C5-O6 -5°; C2-C5-O6-H13 7°; C2-C5-C7-C8 63°; C5-C7-C8-O9 -66°; hydrogen bond O6-H···O1 1.98 Å, 1.24
4: O1-C2-C3-Br4 -102°; O1-C2-C5-O6 -167°; C2-C5-O6-H13 -164°; C2-C5-C7-C8 -166°; C5-C7-C8-O9 -60°; hydrogen bond O6-H···O9 1.95 Å, 1.89

**CC(=O)C/C(C)=C/c1ccc(Cl)cc1**

1: C1-C2-C4-C5 -77°; C2-C4-C5-C6 -62°; C5-C7-C8-C9 -143°, 0.00
2: C1-C2-C4-C5 172°; C2-C4-C5-C6 -67°; C5-C7-C8-C9 -140°, 0.05
3: C1-C2-C4-C5 -64°; C2-C4-C5-C6 -66°; C5-C7-C8-C9 140°, 0.15
4: C1-C2-C4-C5 -81°; C2-C4-C5-C6 165°; C5-C7-C8-C9 141°, 1.11

**CC(=O)C/C(C)=C\c1ccc(Cl)cc1**

1: C1-C2-C4-C5 165°; C2-C4-C5-C6 -76°; C5-C7-C8-C9 -49°, 0.00
2: C1-C2-C4-C5 176°; C2-C4-C5-C6 -77°; C5-C7-C8-C9 -49°, 0.04
3: C1-C2-C4-C5 178°; C2-C4-C5-C6 77°; C5-C7-C8-C9 -134°, 0.07
4: C1-C2-C4-C5 88°; C2-C4-C5-C6 74°; C5-C7-C8-C9 -56°, 0.72

**CS(=O)(=O)[C@]12CNCC[C@H]1O[C@]2(N)NO**

1: C1-S2-C5-C6 -74°; O11-C12-N13-H27 39°; O11-C12-N14-O15 59°; C12-N14-O15-H30 -53°; hydrogen bond N13-H···N7 2.21 Å; hydrogen bond N14-H···O4 2.11 Å; hydrogen bond O15-H···O11 2.22 Å, 0.00
2: C1-S2-C5-C6 -72°; O11-C12-N13-H27 45°; O11-C12-N14-O15 71°; C12-N14-O15-H30 126°; hydrogen bond N13-H···N7 2.13 Å; hydrogen bond N14-H···O4 2.22 Å, 0.88
3: C1-S2-C5-C6 -64°; O11-C12-N13-H27 -75°; O11-C12-N14-O15 -170°; C12-N14-O15-H30 -111°; hydrogen bond N14-H···O3 2.24 Å, 1.57
4: C1-S2-C5-C6 -70°; O11-C12-N13-H27 -123°; O11-C12-N14-O15 57°; C12-N14-O15-H30 -53°; hydrogen bond N14-H···O4 2.04 Å, 2.26
5: C1-S2-C5-C6 -73°; O11-C12-N13-H27 33°; O11-C12-N14-O15 70°; C12-N14-O15-H30 132°; hydrogen bond N14-H···O4 2.17 Å, 3.17

**CS(=O)(=O)[C@]12CNCC[C@H]1O[C@@]2(N)NO**

1: C1-S2-C5-C6 -69°; O11-C12-N13-H27 -73°; O11-C12-N14-O15 -175°; C12-N14-O15-H30 41°; hydrogen bond N13-H···O4 2.04 Å; hydrogen bond O15-H···N13 2.06 Å, 0.00
2: C1-S2-C5-C6 -70°; O11-C12-N13-H27 87°; O11-C12-N14-O15 -59°; C12-N14-O15-H30 51°; hydrogen bond N7-H···O4 2.18 Å; hydrogen bond N13-H···O3 2.27 Å; hydrogen bond O15-H···O11 2.25 Å, 2.74
3: C1-S2-C5-C6 57°; O11-C12-N13-H27 66°; O11-C12-N14-O15 -72°; C12-N14-O15-H30 106°; hydrogen bond N13-H···O3 2.18 Å, 2.95
4: C1-S2-C5-C6 59°; O11-C12-N13-H27 -64°; O11-C12-N14-O15 -173°; C12-N14-O15-H30 -126°; hydrogen bond N13-H···O4 2.15 Å, 4.29
5: C1-S2-C5-C6 -65°; O11-C12-N13-H27 -175°; O11-C12-N14-O15 -63°; C12-N14-O15-H30 -42°; hydrogen bond N13-H···O4 2.29 Å; hydrogen bond N14-H···N7 2.04 Å; hydrogen bond O15-H···N13 2.11 Å, 4.37

**CS(=O)(=O)[C@]12CNCC[C@@H]1O[C@]2(N)NO**

1: C1-S2-C5-C6 161°; O11-C12-N13-H27 -169°; O11-C12-N14-O15 178°; C12-N14-O15-H30 98°; S2 on C5 axial; C12 on C5 equatorial; O11 on C10 equatorial; hydrogen bond N7-H···O3 2.10 Å; hydrogen bond O15-H···O4 1.95 Å, 0.00
2: C1-S2-C5-C6 162°; O11-C12-N13-H27 -173°; O11-C12-N14-O15 -179°; C12-N14-O15-H30 98°; S2 on C5 axial; C12 on C5 equatorial; O11 on C10 equatorial; hydrogen bond N7-H···O4 2.11 Å; hydrogen bond O15-H···O3 1.93 Å, 0.86
3: C1-S2-C5-C6 -72°; O11-C12-N13-H27 -63°; O11-C12-N14-O15 74°; C12-N14-O15-H30 125°; S2 on C5 axial; C12 on C5 equatorial; O11 on C10 equatorial; hydrogen bond N7-H···O3 2.09 Å; hydrogen bond N14-H···O4 2.07 Å, 3.78
4: C1-S2-C5-C6 164°; O11-C12-N13-H27 -168°; O11-C12-N14-O15 179°; C12-N14-O15-H30 98°; hydrogen bond O15-H···O4 1.95 Å, 4.17